## Calculated bond strengths (isolated molecules, 298.15 K, ±1.9 kJ/mol)

### NC(=O)c1nc(N)cs1

bond	radicals formed	bond dissociation enthalpy (kJ/mol)
N-H	[NH]c1csc(C(N)=O)n1 + hydrogen atom, [H]	376
C-N	amino radical, [NH2] + Nc1csc([C]=O)n1	431
C-C	N[C]=O + Nc1cs[c]n1	432
C-N	NC(=O)c1n[c]cs1 + amino radical, [NH2]	449
N-H	[NH]C(=O)c1nc(N)cs1 + hydrogen atom, [H]	485
C-H	NC(=O)c1nc(N)[c]s1 + hydrogen atom, [H]	499

### CS(=O)CC(=O)F

bond	radicals formed	bond dissociation enthalpy (kJ/mol)
C-S	C[S]=O + [CH2]C(=O)F	192
C-S	methyl radical, [CH3] + O=[S]CC(=O)F	232
C-C	[CH2]S(C)=O + O=[C]F	385
C-H	CS(=O)[CH]C(=O)F + hydrogen atom, [H]	393
C-H	[CH2]S(=O)CC(=O)F + hydrogen atom, [H]	426
C-F	CS(=O)C[C]=O + fluorine atom, [F]	500

### COC(C)(C)CC(N)=O

bond	radicals formed	bond dissociation enthalpy (kJ/mol)
C-O	methyl radical, [CH3] + CC(C)([O])CC(N)=O	347
C-C	CO[C](C)C + [CH2]C(N)=O	349
C-C	CO[C](C)CC(N)=O + methyl radical, [CH3]	357
C-O	methoxy radical, C[O] + C[C](C)CC(N)=O	363
C-C	[CH2]C(C)(C)OC + N[C]=O	374
C-H	COC(C)(C)[CH]C(N)=O + hydrogen atom, [H]	401
C-H	[CH2]OC(C)(C)CC(N)=O + hydrogen atom, [H]	401
C-N	COC(C)(C)C[C]=O + amino radical, [NH2]	421
C-H	[CH2]C(C)(CC(N)=O)OC + hydrogen atom, [H]	429
N-H	COC(C)(C)CC([NH])=O + hydrogen atom, [H]	475

### NC(=O)C(Br)CBr

bond	radicals formed	bond dissociation enthalpy (kJ/mol)
C-Br	NC(=O)[CH]CBr + bromine atom, [Br]	259
C-Br	[CH2]C(Br)C(N)=O + bromine atom, [Br]	284
C-C	N[C]=O + Br[CH]CBr	343
C-C	NC(=O)[CH]Br + [CH2]Br	346
C-H	NC(=O)[C](Br)CBr + hydrogen atom, [H]	377
C-H	NC(=O)C(Br)[CH]Br + hydrogen atom, [H]	408
C-N	amino radical, [NH2] + O=[C]C(Br)CBr	423
N-H	[NH]C(=O)C(Br)CBr + hydrogen atom, [H]	474